**Bonds broken and formed (calculated, isolated molecules, 298.15 K, bond dissociation enthalpies in kcal/mol, from a machine-learned potential, ±0.6 kcal/mol)**

ClCCCOc1ccccc1 + ClCl → ClCCCOc1ccccc1Cl + Cl: ΔH -28.2 kcal/mol
  broken: C-H in ClCCCOc1ccccc1 112.6, Cl-Cl in ClCl 57.8
  formed: C-Cl in ClCCCOc1ccccc1Cl 95.6, H-Cl in Cl 103.0

ClCCCc1ccco1 + C → CCCCCl + c1ccoc1: ΔH 8.4 kcal/mol
  broken: C-C in ClCCCc1ccco1 113.4, C-H in C 104.7
  formed: C-C in CCCCCl 89.8, C-H in c1ccoc1 119.9

FC(F)(F)CCCc1ccccc1 + [H][H] → FC(F)CCCc1ccccc1 + F: ΔH -5.5 kcal/mol
  broken: C-F in FC(F)(F)CCCc1ccccc1 128.0, H-H in [H][H] 104.1
  formed: C-H in FC(F)CCCc1ccccc1 101.3, F-H in F 136.3

FC(F)(F)OCCBr + BrBr → Br + FC(F)(F)OC(Br)CBr: ΔH -9.6 kcal/mol
  broken: H-C in FC(F)(F)OCCBr 95.8, Br-Br in BrBr 46.0
  formed: H-Br in Br 87.2, C-Br in FC(F)(F)OC(Br)CBr 64.2

FC(F)(F)OCCc1cccs1 + OO → OC(F)(F)F + OOCCc1cccs1: ΔH -3.7 kcal/mol
  broken: C-O in FC(F)(F)OCCc1cccs1 105.0, O-O in OO 50.1
  formed: C-O in OC(F)(F)F 114.6, O-O in OOCCc1cccs1 44.2

FC(F)(F)c1ccc(CCCCl)cc1 + CCl → C + FC(F)(F)c1ccc(CCCCl)c(Cl)c1: ΔH -5.1 kcal/mol
  broken: H-C in FC(F)(F)c1ccc(CCCCl)cc1 113.0, C-Cl in CCl 83.6
  formed: H-C in C 104.7, C-Cl in FC(F)(F)c1ccc(CCCCl)c(Cl)c1 97.0